Proton affinities (calculated, gas phase, 298.15 K, ±2 kJ/mol)

**CN1CC(c2ccccc2)CC1=O**

ion formed	atom	proton affinity (kJ/mol)
CN1CC(c2ccccc2)CC1=[OH+]	O	917.5

**ON=Cn1cnnn1**

ion formed	atom	proton affinity (kJ/mol)
ON=Cn1c[nH+]nn1	N	852.6
ON=Cn1cn[nH+]n1	N	844.7
ON=Cn1cnn[nH+]1	N	788.3
O[NH+]=Cn1cnnn1	N	788.2

**O=Cc1cnccc1CO**

ion formed	atom	proton affinity (kJ/mol)
O=Cc1c[nH+]ccc1CO	N	916.4
OCc1ccncc1C=[OH+]	O	854.8

**COCC=COCC(F)F**

ion formed	atom	proton affinity (kJ/mol)
C[OH+]CC=COCC(F)F	O	828.3